Computed acidities (gas phase, 298.15 K, machine-learned potential, ±2 kJ/mol)

C=CC(OC(=O)CC(=O)OC)OC(F)(F)F

{"ion_formed": "C=CC(OC(=O)[CH-]C(=O)OC)OC(F)(F)F", "atom": "C", "deprotonation_enthalpy_kj_per_mol": 1409.4}

C#CCCOCOCCC(C)=O

{"ion_formed": "C#CCCOCOC[CH-]C(C)=O", "atom": "C", "deprotonation_enthalpy_kj_per_mol": 1492.8}
{"ion_formed": "C#CCCOCOCCC([CH2-])=O", "atom": "C", "deprotonation_enthalpy_kj_per_mol": 1516.0}
{"ion_formed": "[C-]#CCCOCOCCC(C)=O", "atom": "C", "deprotonation_enthalpy_kj_per_mol": 1550.0}

CCC(=O)C=CCBr

{"ion_formed": "C[CH-]C(=O)C=CCBr", "atom": "C", "deprotonation_enthalpy_kj_per_mol": 1485.1}